**Isomers (computed, isolated molecules, 298.15 K, from a machine-learned potential, ±0.9 kJ/mol)**

C8H9NO3

isomer: relative enthalpy (kJ/mol)
N#C[C@H]1C[C@@H](C(=O)O)CCC1=O: 3.2
N#C[C@H]1C[C@H](C(=O)O)CCC1=O: 0.0

C9H6FN

N#C/C=C\c1ccc(F)cc1: 1.2
N#C/C=C/c1ccc(F)cc1: 0.0

C8H15N3O5

CO[C@]1(N(C)CC=O)CO[C@](C)([N+](=O)[O-])N1: 0.4
CO[C@]1(N(C)CC=O)CO[C@@](C)([N+](=O)[O-])N1: 0.0

C4H4FNS2

N#C[C@H]1SSC[C@H]1F: 4.5
N#C[C@H]1SSC[C@@H]1F: 0.0

C14H24BrNO

C[C@H]1C[C@H](Br)[C@H]1O[C@@H]1CNC[C@H]2CCCC[C@H]21: 29.7
C[C@H]1C[C@H](Br)[C@@H]1O[C@@H]1CNC[C@H]2CCCC[C@H]21: 10.0
C[C@H]1C[C@H](Br)[C@H]1O[C@@H]1CNC[C@@H]2CCCC[C@H]21: 5.9
C[C@H]1C[C@H](Br)[C@H]1O[C@@H]1CNC[C@H]2CCCC[C@@H]21: 0.0

C10H21NO

CO[C@H]1CC[C@@H](N)[C@@H](C(C)C)C1: 3.2
CO[C@H]1CC[C@H](N)[C@H](C(C)C)C1: 0.7
CO[C@H]1CC[C@@H](N)[C@H](C(C)C)C1: 0.0
CO[C@H]1CC[C@H](N)[C@@H](C(C)C)C1: 0.0